# Computed effects of one substituent (gas phase, 298.15 K, from a machine-learned potential, ±0.6 kcal/mol)

## Bond dissociation enthalpy

substituent: molecule | product | bond dissociation enthalpy (kcal/mol)
- fluoro: FCOCc1ccccc1 | [O]CF + [CH2]c1ccccc1 | 71.4
- hydroxy: OCOCc1ccccc1 | [O]CO + [CH2]c1ccccc1 | 72.1
- amino: NCOCc1ccccc1 | NC[O] + [CH2]c1ccccc1 | 72.4
- acetyl: CC(=O)COCc1ccccc1 | CC(=O)C[O] + [CH2]c1ccccc1 | 72.4
- methoxy: COCOCc1ccccc1 | COC[O] + [CH2]c1ccccc1 | 72.5
- dimethylamino: CN(C)COCc1ccccc1 | CN(C)C[O] + [CH2]c1ccccc1 | 72.5
- methylthio: CSCOCc1ccccc1 | CSC[O] + [CH2]c1ccccc1 | 72.7
- cyclopropyl: c1ccc(COCC2CC2)cc1 | [CH2]c1ccccc1 + [O]CC1CC1 | 72.7
- tert-butyl: CC(C)(C)COCc1ccccc1 | CC(C)(C)C[O] + [CH2]c1ccccc1 | 72.8
- H: COCc1ccccc1 | C[O] + [CH2]c1ccccc1 | 72.8
- carbamoyl: NC(=O)COCc1ccccc1 | NC(=O)C[O] + [CH2]c1ccccc1 | 72.9
- methyl: CCOCc1ccccc1 | CC[O] + [CH2]c1ccccc1 | 73.1
- isopropyl: CC(C)COCc1ccccc1 | CC(C)C[O] + [CH2]c1ccccc1 | 73.1
- propargyl: C#CCCOCc1ccccc1 | C#CCC[O] + [CH2]c1ccccc1 | 73.1
- ethyl: CCCOCc1ccccc1 | CCC[O] + [CH2]c1ccccc1 | 73.2
- aminomethyl: NCCOCc1ccccc1 | NCC[O] + [CH2]c1ccccc1 | 73.2
- vinyl: C=CCOCc1ccccc1 | C=CC[O] + [CH2]c1ccccc1 | 73.4
- formyl: O=CCOCc1ccccc1 | [O]CC=O + [CH2]c1ccccc1 | 73.4
- acetoxy: CC(=O)OCOCc1ccccc1 | CC(=O)OC[O] + [CH2]c1ccccc1 | 73.5
- mercapto: SCOCc1ccccc1 | [O]CS + [CH2]c1ccccc1 | 73.6
- chloro: ClCOCc1ccccc1 | [O]CCl + [CH2]c1ccccc1 | 73.8
- hydroxymethyl: OCCOCc1ccccc1 | [O]CCO + [CH2]c1ccccc1 | 73.8
- phenyl: c1ccc(COCc2ccccc2)cc1 | [CH2]c1ccccc1 + [O]Cc1ccccc1 | 73.9
- trifluoromethyl: FC(F)(F)COCc1ccccc1 | [O]CC(F)(F)F + [CH2]c1ccccc1 | 74.1
- bromo: BrCOCc1ccccc1 | [O]CBr + [CH2]c1ccccc1 | 74.3
- carboxy: O=C(O)COCc1ccccc1 | [O]CC(=O)O + [CH2]c1ccccc1 | 74.4
- benzyl: c1ccc(CCOCc2ccccc2)cc1 | [O]CCc1ccccc1 + [CH2]c1ccccc1 | 74.5
- ethynyl: C#CCOCc1ccccc1 | C#CC[O] + [CH2]c1ccccc1 | 74.6
- methoxycarbonyl: COC(=O)COCc1ccccc1 | COC(=O)C[O] + [CH2]c1ccccc1 | 75.0
- nitro: O=[N+]([O-])COCc1ccccc1 | [O]C[N+](=O)[O-] + [CH2]c1ccccc1 | 75.3
- acetamido: CC(=O)NCOCc1ccccc1 | CC(=O)NC[O] + [CH2]c1ccccc1 | 75.5
- cyano: N#CCOCc1ccccc1 | N#CC[O] + [CH2]c1ccccc1 | 76.5
- methylsulfonyl: CS(=O)(=O)COCc1ccccc1 | CS(=O)(=O)C[O] + [CH2]c1ccccc1 | 76.6

## Deprotonation enthalpy

substituent: molecule | product | deprotonation enthalpy (kcal/mol)
- dihydroxyboryl: CSC(=O)CCC(=O)B(O)O | CSC(=O)[CH-]CC(=O)B(O)O | 337.5
- hydroxy: CSC(=O)CCC(=O)O | CSC(=O)[CH-]CC(=O)O | 341.9
- methylsulfonyl: CSC(=O)CCC(=O)S(C)(=O)=O | CSC(=O)[CH-]CC(=O)S(C)(=O)=O | 345.2
- nitro: CSC(=O)CCC(=O)[N+](=O)[O-] | CSC(=O)[CH-]CC(=O)[N+](=O)[O-] | 347.9
- 4-methoxyphenyl: COc1ccc(C(=O)CCC(=O)SC)cc1 | COc1ccc(C(=O)C[CH-]C(=O)SC)cc1 | 350.3
- H: CSC(=O)CCC=O | CSC(=O)[CH-]CC=O | 352.4

## Imine formation with methylamine with CN

substituent: molecule | product | reaction enthalpy (kcal/mol)
- bromo: O=CCC(Br)CCCl | CN=CCC(Br)CCCl + O | -5.5
- isopropenyl: C=C(C)C(CC=O)CCCl | C=C(C)C(CC=NC)CCCl + O | -5.1
- ethyl: CCC(CC=O)CCCl | CCC(CC=NC)CCCl + O | -4.9
- H: O=CCCCCCl | CN=CCCCCCl + O | -4.7
- propargyl: C#CCC(CC=O)CCCl | C#CCC(CC=NC)CCCl + O | -4.6
- fluoromethyl: O=CCC(CF)CCCl | CN=CCC(CF)CCCl + O | -4.4
- tert-butyl: CC(C)(C)C(CC=O)CCCl | CN=CCC(CCCl)C(C)(C)C + O | -4.3